Deprotonation enthalpies of CC1CC(C=O)C1 (calculated, isolated molecules, 298.15 K, ±1.8 kJ/mol)

{"ion_formed": "CC1C[C-](C=O)C1", "atom": "C", "deprotonation_enthalpy_kj_per_mol": 1537.8}